Geometry, calculated (gas phase, Å, at the energy minimum)

C[C@H]1CC[C@H]2CN([Si](C)(C)CS(N)(=O)=O)C[C@H]2C1, C12H26N2O2SSi:

Rotational constants (GHz): 0.640, 0.204, 0.183

44
C12H26N2O2SSi
C 1.680 2.369 3.861
C 2.018 1.422 2.720
C 1.741 -0.029 3.102
C 2.104 -0.989 1.974
C 1.455 -0.618 0.645
C -0.054 -0.868 0.569
N -0.551 0.119 -0.399
Si -2.008 -0.107 -1.245
C -2.388 1.400 -2.259
C -3.378 -0.547 -0.063
C -1.941 -1.611 -2.437
S -0.399 -1.753 -3.248
N -0.628 -2.929 -4.387
O 0.558 -2.264 -2.313
O -0.157 -0.525 -3.947
C 0.551 0.988 -0.842
C 1.573 0.867 0.281
C 1.231 1.773 1.461
H 0.618 2.300 4.108
H 2.248 2.126 4.759
H 1.894 3.404 3.592
H 3.087 1.514 2.492
H 0.680 -0.123 3.355
H 2.300 -0.291 4.004
H 1.834 -2.013 2.244
H 3.190 -0.980 1.844
H 1.917 -1.197 -0.158
H -0.531 -0.727 1.544
H -0.247 -1.895 0.245
H -2.464 2.285 -1.625
H -1.608 1.569 -3.002
H -3.335 1.282 -2.786
H -3.595 0.287 0.604
H -4.296 -0.802 -0.597
H -3.103 -1.406 0.552
H -2.109 -2.552 -1.912
H -2.702 -1.505 -3.212
H 0.013 -3.694 -4.231
H -0.537 -2.542 -5.316
H 0.202 2.014 -0.974
H 0.985 0.650 -1.789
H 2.579 1.099 -0.076
H 1.411 2.814 1.182
H 0.161 1.687 1.682

C[C@H]1CC[C@H]2CN([Si](C)(C)CS(N)(=O)=O)C[C@@H]2C1, C12H26N2O2SSi:

Rotational constants (GHz): 0.543, 0.213, 0.180

44
C12H26N2O2SSi
C 1.146 -2.517 -3.144
C 2.337 -1.859 -2.451
C 2.629 -0.466 -3.029
C 1.603 0.595 -2.620
C 1.505 0.617 -1.108
C 0.479 1.525 -0.449
N 0.261 0.906 0.871
Si -1.013 1.410 1.885
C -0.854 0.588 3.545
C -0.999 3.268 2.025
C -2.720 1.048 1.104
S -3.284 -0.610 1.177
N -3.759 -0.769 2.752
O -4.464 -0.752 0.382
O -2.157 -1.470 0.962
C 0.881 -0.434 0.906
C 1.114 -0.749 -0.561
C 2.146 -1.797 -0.926
H 1.328 -2.606 -4.216
H 0.972 -3.517 -2.747
H 0.227 -1.947 -3.012
H 3.212 -2.484 -2.650
H 3.613 -0.140 -2.679
H 2.690 -0.533 -4.118
H 1.900 1.569 -3.016
H 0.621 0.365 -3.044
H 2.493 0.863 -0.697
H 0.830 2.555 -0.352
H -0.440 1.540 -1.053
H -1.698 0.839 4.189
H 0.062 0.923 4.033
H -0.803 -0.497 3.453
H -0.052 3.616 2.439
H -1.130 3.739 1.049
H -1.805 3.619 2.671
H -3.515 1.669 1.517
H -2.653 1.262 0.033
H -4.721 -1.074 2.788
H -3.145 -1.392 3.256
H 0.229 -1.162 1.384
H 1.836 -0.407 1.443
H 0.142 -1.018 -0.990
H 3.097 -1.533 -0.452
H 1.860 -2.782 -0.551

C[C@H]1CC[C@@H]2CN([Si](C)(C)CS(N)(=O)=O)C[C@H]2C1, C12H26N2O2SSi:

Rotational constants (GHz): 0.551, 0.212, 0.186

44
C12H26N2O2SSi
C -1.340 2.108 -4.419
C -0.637 1.044 -3.591
C 0.805 1.458 -3.282
C 1.547 0.445 -2.406
C 0.741 0.208 -1.145
C 1.216 -0.840 -0.154
N -0.015 -1.203 0.581
Si -0.044 -1.694 2.209
C -1.552 -2.734 2.544
C 1.537 -2.571 2.630
C -0.232 -0.228 3.438
S 0.684 1.181 2.956
N 0.616 2.196 4.259
O 2.053 0.784 2.802
O -0.014 1.829 1.887
C -1.196 -0.645 -0.103
C -0.663 -0.281 -1.479
C -1.414 0.742 -2.305
H -1.390 3.048 -3.866
H -0.810 2.298 -5.354
H -2.360 1.809 -4.663
H -0.599 0.117 -4.176
H 1.343 1.618 -4.219
H 0.783 2.423 -2.763
H 2.549 0.811 -2.174
H 1.664 -0.500 -2.947
H 0.636 1.156 -0.604
H 1.987 -0.456 0.514
H 1.621 -1.711 -0.683
H -2.469 -2.197 2.299
H -1.528 -3.647 1.948
H -1.604 -3.017 3.596
H 1.713 -3.399 1.943
H 1.498 -2.974 3.643
H 2.384 -1.886 2.573
H 0.131 -0.525 4.423
H -1.271 0.089 3.531
H 1.541 2.345 4.637
H 0.167 3.063 4.003
H -2.005 -1.376 -0.144
H -1.565 0.258 0.400
H -0.563 -1.206 -2.062
H -1.525 1.665 -1.724
H -2.421 0.396 -2.555

C[C@H]1CC[C@@H]2CN([Si](C)(C)CS(N)(=O)=O)C[C@@H]2C1, C12H26N2O2SSi:

Rotational constants (GHz): 0.620, 0.203, 0.183

44
C12H26N2O2SSi
C -4.453 1.986 -1.025
C -3.265 1.125 -0.624
C -3.568 -0.361 -0.796
C -2.384 -1.220 -0.371
C -1.131 -0.896 -1.181
C 0.126 -1.471 -0.542
N 0.457 -0.494 0.507
Si 1.748 -0.649 1.603
C 2.154 -2.443 1.847
C 1.352 0.226 3.199
C 3.342 0.231 0.991
S 3.579 0.056 -0.732
N 5.106 0.627 -1.009
O 2.675 0.939 -1.404
O 3.594 -1.346 -1.033
C -0.154 0.805 0.195
C -0.820 0.606 -1.170
C -2.027 1.499 -1.436
H -5.334 1.745 -0.430
H -4.702 1.823 -2.076
H -4.235 3.046 -0.894
H -3.056 1.300 0.437
H -3.801 -0.551 -1.850
H -4.458 -0.627 -0.223
H -2.619 -2.281 -0.477
H -2.175 -1.048 0.690
H -1.256 -1.258 -2.204
H -0.047 -2.458 -0.107
H 0.926 -1.561 -1.284
H 2.942 -2.561 2.592
H 1.280 -2.995 2.194
H 2.501 -2.887 0.915
H 0.521 -0.261 3.709
H 1.071 1.264 3.017
H 2.210 0.227 3.873
H 4.215 -0.202 1.481
H 3.320 1.301 1.200
H 5.697 -0.109 -1.368
H 5.075 1.424 -1.629
H 0.590 1.605 0.138
H -0.887 1.080 0.960
H -0.057 0.795 -1.928
H -2.287 1.427 -2.498
H -1.763 2.545 -1.255

C[C@H]1CC[C@H]2CN[C@@H]([C@H](O)C3(Br)CCCCCC3)[C@@H]2[C@@H]1N(C)C, C19H35BrN2O:

Rotational constants (GHz): 0.382, 0.143, 0.121

58
C19H35BrN2O
C -0.414 -0.889 -4.902
C -1.132 -0.346 -3.674
C -2.462 -1.068 -3.447
C -3.344 -0.351 -2.408
C -2.480 0.385 -1.388
C -3.014 0.484 0.034
N -1.818 0.601 0.900
C -0.601 0.333 0.091
C 0.356 -0.587 0.864
O -0.411 -1.550 1.559
C 1.320 0.101 1.855
Br 2.570 1.179 0.736
C 0.612 1.072 2.793
C 1.437 1.582 3.976
C 1.346 0.688 5.211
C 2.056 -0.655 5.094
C 1.654 -1.498 3.886
C 2.192 -0.948 2.559
C -1.165 -0.349 -1.153
C -0.259 -0.453 -2.402
N 0.888 0.447 -2.327
C 2.142 -0.058 -2.839
C 0.662 1.818 -2.721
H 0.494 -0.331 -5.120
H -1.058 -0.836 -5.780
H -0.137 -1.935 -4.752
H -1.357 0.711 -3.849
H -2.997 -1.158 -4.394
H -2.248 -2.089 -3.117
H -4.015 0.349 -2.908
H -3.975 -1.081 -1.896
H -2.257 1.394 -1.749
H -3.556 -0.432 0.284
H -3.689 1.324 0.195
H -1.771 1.513 1.327
H -0.081 1.249 -0.186
H 0.979 -1.119 0.140
H -1.235 -1.072 1.763
H -0.278 0.564 3.175
H 0.262 1.916 2.198
H 1.066 2.573 4.246
H 2.479 1.720 3.675
H 0.288 0.516 5.432
H 1.757 1.225 6.069
H 1.866 -1.226 6.005
H 3.136 -0.487 5.054
H 2.073 -2.498 4.015
H 0.573 -1.626 3.838
H 2.347 -1.764 1.852
H 3.175 -0.517 2.751
H -1.435 -1.369 -0.855
H 0.167 -1.461 -2.402
H 2.227 -0.028 -3.935
H 2.285 -1.088 -2.513
H 2.956 0.538 -2.425
H 1.486 2.430 -2.350
H -0.259 2.196 -2.278
H 0.598 1.960 -3.810

C[C@H]1CC[C@H]2CN[C@@H]([C@@H](O)C3(Br)CCCCCC3)[C@@H]2[C@H]1N(C)C, C19H35BrN2O:

Rotational constants (GHz): 0.385, 0.143, 0.122

58
C19H35BrN2O
C 2.698 -0.006 4.153
C 2.626 -0.442 2.696
C 2.861 -1.946 2.519
C 3.160 -2.302 1.045
C 2.577 -1.247 0.112
C 2.211 -1.642 -1.309
N 1.303 -0.582 -1.776
C 0.609 -0.035 -0.576
C -0.920 -0.204 -0.713
O -1.559 -0.578 0.480
C -1.608 1.017 -1.357
Br -1.451 2.524 -0.053
C -0.903 1.447 -2.640
C -1.703 2.358 -3.572
C -2.568 1.585 -4.566
C -3.777 0.868 -3.973
C -3.481 -0.029 -2.773
C -3.107 0.766 -1.515
C 1.227 -0.769 0.629
C 1.359 0.039 1.927
N 0.061 0.066 2.621
C -0.362 -1.152 3.295
C -0.200 1.245 3.432
H 2.584 1.073 4.251
H 3.669 -0.276 4.569
H 1.936 -0.482 4.768
H 3.462 0.056 2.193
H 3.690 -2.259 3.156
H 1.985 -2.495 2.868
H 4.236 -2.390 0.889
H 2.725 -3.276 0.803
H 3.254 -0.387 0.051
H 1.677 -2.598 -1.297
H 3.058 -1.740 -1.987
H 1.856 0.152 -2.196
H 0.835 1.030 -0.480
H -1.074 -1.026 -1.422
H -1.100 -0.138 1.228
H -0.631 0.535 -3.179
H 0.039 1.926 -2.370
H -2.308 3.059 -2.992
H -0.997 2.965 -4.141
H -2.920 2.268 -5.342
H -1.930 0.851 -5.069
H -4.247 0.276 -4.760
H -4.517 1.612 -3.662
H -4.377 -0.610 -2.550
H -2.705 -0.757 -3.024
H -3.438 0.252 -0.615
H -3.630 1.722 -1.546
H 0.632 -1.665 0.830
H 1.539 1.083 1.651
H -0.256 -2.007 2.632
H 0.182 -1.355 4.222
H -1.421 -1.059 3.539
H 0.100 2.135 2.882
H 0.310 1.236 4.400
H -1.273 1.311 3.615